# Geometry and vibrations (computed, gas phase, Å, at the energy minimum)

## CC(=O)N[C@@H]1S[C@@H]2CCN(C(=O)CC(N)=O)C[C@H]2[C@H]1OC(F)(F)F, C13H18F3N3O4S

Harmonic vibrations (cm^-1): 6, 13, 30, 33, 38, 39, 51, 52, 58, 72, 86, 143, 151, 157, 168, 177, 203, 269, 294, 311, 321, 346, 362, 381, 383, 425, 431, 444, 448, 477, 492, 508, 514, 528, 567, 571, 603, 617, 629, 638, 652, 672, 677, 713, 737, 776, 799, 815, 854, 897, 911, 940, 963, 971, 976, 998, 1010, 1016, 1032, 1045, 1060, 1088, 1101, 1114, 1132, 1138, 1150, 1170, 1184, 1202, 1206, 1233, 1250, 1260, 1278, 1288, 1293, 1294, 1311, 1316, 1328, 1336, 1352, 1365, 1378, 1391, 1400, 1406, 1414, 1428, 1476, 1479, 1487, 1492, 1498, 1508, 1514, 1525, 1634, 1702, 1749, 1771, 3026, 3029, 3042, 3046, 3056, 3059, 3100, 3102, 3104, 3116, 3143, 3149, 3153, 3158, 3172, 3578, 3644, 3720
Zero-point energy: 859 kJ/mol
Entropy at 298.15 K (vibrations below 60 cm^-1 counted as 60): 695.4 J/(mol K)
Rotational constants (GHz): 0.322, 0.121, 0.109

42
CC(=O)N[C@@H]1S[C@@H]2CCN(C(=O)CC(N)=O)C[C@H]2[C@H]1OC(F)(F)F
N -3.1477 3.5991 -3.0210
H -3.0244 4.5332 -3.3661
H -1.6594 0.6056 1.8751
C -2.0298 1.3418 -1.5680
F 4.3888 -1.4012 -0.5281
C 1.5236 -4.0043 1.0112
O 2.6144 -3.9782 0.4717
O 2.8740 -0.0010 0.3053
C 0.6881 -5.2546 1.1068
O -3.5502 4.3455 -0.9157
C 0.4726 0.6705 1.5859
C 0.2441 0.8247 -0.8934
H 0.1778 0.2951 -1.8391
O -1.8711 0.7585 -2.6343
C 1.7521 -1.6593 1.6530
H -0.3410 -0.8343 0.3075
H 1.2529 1.4336 1.5414
H 1.0427 1.5677 -0.9573
N 0.9817 -2.8818 1.5673
H 1.2130 -5.9695 1.7373
H -0.8714 1.9566 2.6989
C 1.7622 -0.9173 0.3090
F 3.2825 -0.1518 -1.8753
H -0.3029 -5.0751 1.5173
N -1.0308 1.4957 -0.6622
C -1.1170 2.2540 0.5798
F 4.7204 0.7279 -0.5306
C -3.3702 3.4304 -1.6953
C 0.4820 -0.1126 0.2799
H 0.5982 -5.6885 0.1146
H -2.8480 2.8193 -3.5808
H 0.1174 -2.9280 2.0766
H -4.1013 1.4195 -1.8500
H 2.7736 -1.8894 1.9493
C -0.8672 1.3527 1.7913
H 1.8600 -1.6337 -0.5044
H -3.6570 1.9327 -0.2128
S 0.9656 -0.5362 2.8584
H -2.0733 2.7602 0.6459
C 3.8011 -0.2144 -0.6407
C -3.3755 1.9724 -1.2588
H -0.3508 3.0346 0.5502

## CC(=O)N[C@@H]1S[C@H]2CCN(C(=O)CC(N)=O)C[C@@H]2[C@H]1OC(F)(F)F, C13H18F3N3O4S

Harmonic vibrations (cm^-1): 13, 20, 28, 35, 45, 48, 58, 64, 73, 82, 96, 142, 163, 169, 177, 200, 231, 265, 289, 328, 333, 367, 379, 383, 397, 412, 425, 442, 456, 470, 490, 502, 504, 525, 529, 571, 592, 613, 630, 633, 651, 676, 689, 705, 725, 771, 792, 816, 866, 887, 911, 925, 942, 968, 983, 988, 1014, 1024, 1034, 1060, 1072, 1093, 1110, 1126, 1130, 1146, 1160, 1170, 1184, 1196, 1219, 1231, 1240, 1264, 1274, 1287, 1287, 1291, 1310, 1317, 1330, 1341, 1364, 1369, 1376, 1389, 1399, 1404, 1408, 1431, 1477, 1478, 1486, 1492, 1496, 1506, 1511, 1553, 1633, 1701, 1739, 1768, 3027, 3038, 3042, 3047, 3057, 3068, 3101, 3103, 3113, 3122, 3137, 3150, 3158, 3162, 3177, 3576, 3659, 3720
Zero-point energy: 860 kJ/mol
Entropy at 298.15 K (vibrations below 60 cm^-1 counted as 60): 686.2 J/(mol K)
Rotational constants (GHz): 0.343, 0.140, 0.115

42
CC(=O)N[C@@H]1S[C@H]2CCN(C(=O)CC(N)=O)C[C@@H]2[C@H]1OC(F)(F)F
H -3.1263 -0.5445 -0.3486
H 2.5425 -4.2374 -3.4359
N -2.0427 1.9913 3.9595
C -1.0145 2.8426 1.3879
S -0.6708 -2.4051 -0.0141
H -0.9455 -0.5893 -1.5278
O -3.9418 1.7174 2.7489
C -2.3289 3.3251 1.9726
H -3.1466 1.8848 0.1830
H 0.2205 1.6327 -1.3219
H 2.1206 -2.9810 -4.6204
C -2.2517 -0.0717 0.0990
F 3.9634 0.3317 -0.9329
H -2.0910 4.2271 2.5309
O 2.5243 -0.3951 0.6041
H 2.1621 -3.7779 -1.2840
C 1.4577 -0.7158 -0.3140
O 0.5789 -1.6541 -2.9656
H -2.3150 -0.2046 1.1813
H -1.1046 2.3543 3.9601
H -2.2904 1.5519 -1.3232
F 4.6050 -0.1037 1.0776
H -2.2818 1.2298 4.5675
C 1.1371 -2.2326 -0.2817
H 0.9129 -4.1630 -4.1279
N 1.6294 -2.9422 -1.4397
H 1.0146 2.0789 0.2092
F 4.1015 -1.7049 -0.2735
H 1.7474 -0.4275 -1.3220
C 0.2372 0.0506 0.1433
C 1.2659 -2.6307 -2.7122
C 1.7576 -3.5691 -3.7826
H 1.6346 -2.6665 0.5815
H 0.1906 -0.0287 1.2345
C -0.9673 -0.6688 -0.4393
N -1.0587 2.0847 0.2601
C -2.8703 2.2660 2.9223
O 0.0336 3.1204 1.9595
C 3.7695 -0.4651 0.1225
C 0.1942 1.5233 -0.2347
C -2.2615 1.4224 -0.2385
H -3.0920 3.5442 1.2353

## CC(=O)N[C@@H]1SC[C@@H](C(F)(F)F)[C@H]1S[C@H]1CCC[C@H]1C(=O)O, C13H18F3NO3S2

Harmonic vibrations (cm^-1): 14, 29, 44, 52, 54, 77, 79, 92, 108, 119, 132, 141, 157, 166, 185, 198, 225, 255, 261, 266, 300, 336, 355, 385, 425, 444, 486, 500, 514, 541, 562, 577, 611, 623, 629, 645, 668, 691, 693, 752, 758, 763, 804, 830, 858, 884, 886, 911, 923, 941, 967, 978, 993, 1004, 1016, 1026, 1031, 1062, 1066, 1105, 1116, 1128, 1145, 1157, 1162, 1196, 1206, 1216, 1231, 1249, 1263, 1274, 1278, 1284, 1295, 1310, 1313, 1317, 1322, 1336, 1345, 1349, 1364, 1381, 1410, 1418, 1447, 1478, 1495, 1495, 1499, 1499, 1517, 1538, 1725, 1770, 3040, 3044, 3050, 3058, 3060, 3065, 3084, 3100, 3110, 3117, 3124, 3130, 3133, 3143, 3146, 3156, 3423, 3637
Zero-point energy: 821 kJ/mol
Entropy at 298.15 K (vibrations below 60 cm^-1 counted as 60): 656.9 J/(mol K)
Rotational constants (GHz): 0.260, 0.245, 0.159

40
CC(=O)N[C@@H]1SC[C@@H](C(F)(F)F)[C@H]1S[C@H]1CCC[C@H]1C(=O)O
H 0.7688 1.0629 4.0532
C 0.8412 -2.3797 -0.0407
H 0.6951 3.3004 0.9453
N -0.3822 -1.1280 -2.6041
F -0.5274 -2.6444 1.8555
C 2.2571 -2.5032 -0.5823
H -0.3879 -0.0512 2.3323
H 0.1727 -3.0003 -0.6452
O -1.1743 0.9296 -3.1477
O -0.8219 2.3362 -0.8733
C -0.1037 3.2155 1.6829
S 2.2487 -1.5251 -2.1202
C 0.4145 -0.9237 -0.2518
H -3.2067 -0.8048 -3.7332
H -0.3899 -2.1000 -2.8589
H 2.9751 -2.0810 0.1170
H -0.3220 3.1628 3.8223
H 0.8031 0.4038 -1.9265
O -2.2188 0.7576 -0.1176
C -1.3868 1.6157 0.0884
C -0.8547 1.9105 1.4655
C 0.6858 -2.9264 1.3617
H 2.5279 -3.5301 -0.8117
H -1.0791 1.9409 -1.7368
C 0.1375 0.8299 1.9721
H -0.7427 4.0919 1.5935
F 1.5854 -2.4688 2.2305
H -0.6434 -0.7846 -0.0468
H -2.0413 -2.0094 -4.3118
H -2.2053 -0.4407 -5.1339
H 2.0021 1.4867 2.8869
H -1.7166 1.8704 2.1367
H 1.2743 3.7047 3.3211
C -2.2210 -0.9461 -4.1723
C 0.6831 -0.6604 -1.7439
C 0.4674 3.0144 3.0840
S 1.3617 0.2776 0.7393
F 0.8053 -4.2635 1.3460
C 0.9334 1.5483 3.0935
C -1.2145 -0.2887 -3.2693